## Calculated tautomeric equilibria (gas phase, 298.15 K, machine-learned potential, ±1.7 kJ/mol)

tautomer A,tautomer B,ΔH (A to B) (kJ/mol),ΔG (A to B) (kJ/mol),B at equilibrium (%)
NC(O)C=Nc1cccc(C2CC2)c1,NC(=O)CNc1cccc(C2CC2)c1,-94.0,-92.5,>99
NC(O)=CNc1cccc(C2CC2)c1,NC(=O)CNc1cccc(C2CC2)c1,-87.3,-86.7,>99
N=C(O)CNc1cccc(C2CC2)c1,NC(=O)CNc1cccc(C2CC2)c1,-55.1,-56.8,>99
C=CC(=C)OC(=C)O,C=CC(=C)OC(C)=O,-100.3,-102.0,>99
ONC(=S)c1nnn[nH]1,ON=C(S)c1nn[nH]n1,11.1,10.5,1
O=NC(S)=C1NN=NN1,ON=C(S)c1nn[nH]n1,-86.8,-88.3,>99
O=NC(S)c1nn[nH]n1,ON=C(S)c1nn[nH]n1,-86.3,-82.8,>99
O=NC(=S)C1N=NNN1,ON=C(S)c1nn[nH]n1,-268.6,-264.4,>99
C=C(O)Oc1cocc1Cc1ccccc1,CC(=O)Oc1cocc1Cc1ccccc1,-119.4,-119.0,>99